# Reaction enthalpies from bond strengths (calculated, gas phase, 298.15 K, bond dissociation enthalpies in kJ/mol, ±3 kJ/mol)

O=C(Nc1cscc1OC(F)(F)F)c1ccccc1 + [H][H] → FC(F)(F)Oc1ccsc1 + NC(=O)c1ccccc1: ΔH -41 kJ/mol
  broken: C-N in O=C(Nc1cscc1OC(F)(F)F)c1ccccc1 477, H-H in [H][H] 435
  formed: C-H in FC(F)(F)Oc1ccsc1 491, N-H in NC(=O)c1ccccc1 462

COc1ccccc1CN + S → COc1ccccc1S + CN: ΔH 24 kJ/mol
  broken: C-C in COc1ccccc1CN 401, S-H in S 380
  formed: C-S in COc1ccccc1S 369, C-H in CN 388